Geometry (computed, gas phase, Å, at the energy minimum):

32
C11H19NO
C -0.255 1.314 -0.967
H 2.322 -1.705 -1.786
H -2.145 0.425 2.757
C 4.003 -1.130 -0.558
C -1.599 1.641 1.053
H 0.013 -0.612 1.916
N -2.255 2.130 -0.165
H 4.743 -1.677 -1.141
H 2.633 -2.795 -0.426
H 0.594 1.453 1.020
H -1.585 2.643 -2.096
H -0.671 3.427 -0.792
C 0.420 -1.389 0.017
C -0.274 1.007 0.539
H -2.308 -0.756 -0.049
C -1.191 2.506 -1.090
C 2.639 -1.748 -0.740
H -0.665 0.475 -1.530
H 0.749 1.513 -1.335
C -2.392 0.500 1.695
C -1.890 -0.741 0.960
H -1.118 -2.620 -0.668
H -2.884 2.896 0.035
H -3.466 0.656 1.603
C -0.386 -0.493 0.902
O 1.728 -1.010 0.058
H -2.150 -1.676 1.454
H 0.557 -3.031 -1.326
H 3.999 -0.093 -0.889
H -1.402 2.451 1.764
H 4.297 -1.158 0.489
C -0.063 -2.405 -0.705
SMILES: C=C(OCC)[C@@H]1CC[C@@H]2NCC[C@@H]21

32
C11H19NO
H 1.771 0.922 2.603
H 1.479 2.852 0.672
N 1.869 1.198 -1.955
H -3.035 -0.636 1.676
C -3.468 0.585 -0.052
H -0.015 -2.764 2.244
C 1.152 0.936 1.708
H -2.824 -1.470 0.129
C 0.958 -0.509 1.125
C -0.454 -1.003 1.221
H 0.661 0.126 -3.380
H 2.321 -0.440 -3.219
C -0.793 -2.158 1.807
O -1.330 -0.145 0.632
H 2.573 -0.453 -0.259
H -4.531 0.349 -0.063
C -2.701 -0.512 0.642
C 1.004 -1.052 -1.565
H -3.329 1.533 0.464
H -0.082 -1.142 -1.558
H 1.558 2.009 -2.471
C 1.771 1.806 0.584
H 2.861 1.750 0.591
H 0.180 1.339 1.991
H 1.429 -2.043 -1.713
C 1.467 -0.052 -2.664
H -3.129 0.697 -1.080
C 1.239 1.102 -0.648
C 1.484 -0.350 -0.307
H 1.570 -1.224 1.672
H -1.807 -2.518 1.867
H 0.153 1.266 -0.695
SMILES: C=C(OCC)[C@@H]1CC[C@H]2NCC[C@@H]21

32
C11H19NO
H -0.565 1.869 -1.785
H 1.204 -1.903 -1.809
C -0.804 -0.120 -0.004
H 2.110 -0.546 3.769
H 3.052 0.529 2.731
O 0.600 0.346 1.828
H 1.146 2.144 2.667
H -0.043 -1.934 0.874
C -0.001 1.018 -2.170
C -0.902 -1.623 0.277
H 2.613 1.041 4.365
H 0.203 1.072 3.713
C 0.287 -0.024 -1.088
H -2.188 1.985 0.974
H -1.808 -1.890 0.820
H 0.752 -1.024 -3.781
H -1.754 0.210 -0.434
C 2.272 0.493 3.488
H -1.782 -2.071 -1.642
H 1.252 0.133 -0.608
C -1.309 1.766 1.558
C -0.831 -2.219 -1.125
H -0.761 0.646 -4.215
H -0.613 -3.286 -1.140
C -0.535 0.738 1.191
C 0.243 -1.391 -1.845
H 0.928 1.396 -2.601
N -0.104 -1.112 -3.246
H -1.103 2.390 2.413
H -1.798 0.065 -2.916
C 0.997 1.102 2.961
C -0.757 0.201 -3.222
SMILES: C=C(OCC)[C@@H]1CC[C@H]2NCC[C@H]21

36
C15H14ClFN2O3
C 3.026 1.700 -1.509
C 1.758 1.288 -1.614
C -1.989 -1.100 2.186
C 2.303 -0.668 -2.826
C -1.665 0.135 1.405
H -2.917 -2.283 4.325
O -1.543 -1.003 3.440
H -0.926 -2.537 0.206
H 0.956 -1.434 -4.309
H -2.968 3.304 1.245
C 0.400 -0.865 0.363
C 1.587 -1.808 -3.505
O 1.312 0.194 -2.279
H 2.949 -1.023 -2.017
C -1.195 2.562 0.185
O -2.586 -2.052 1.753
H -1.380 -3.031 3.854
H 1.442 -0.576 0.306
H -1.050 4.537 -0.596
H 0.966 -2.345 -2.791
N 0.413 3.270 -1.227
Cl 1.297 -3.354 -0.006
H 3.230 2.590 -0.937
C -2.498 1.252 1.608
C -1.842 -2.138 4.265
H 2.918 -0.109 -3.536
C -0.569 0.224 0.555
H -1.428 -1.903 5.239
N -0.688 3.606 -0.516
C -0.350 1.470 -0.076
C -2.305 2.479 1.033
H 2.312 -2.503 -3.924
C 0.633 1.993 -0.977
H 3.847 1.191 -1.986
F -3.533 1.088 2.446
C 0.080 -2.150 0.216
SMILES: C=C(OCC)c1n[nH]c2cc(F)c(C(=O)OC)c(/C=C/Cl)c12

36
C15H14ClFN2O3
H -2.410 3.458 -0.518
C 2.341 -1.615 1.218
C -2.289 2.729 -1.302
C -1.390 0.061 2.387
C 0.502 -1.216 2.910
O 2.555 -2.139 0.152
C 1.353 1.171 -1.026
C -2.047 1.460 -0.959
N -2.564 0.732 2.470
C -1.753 0.734 -3.183
H -3.189 0.799 3.250
H -0.965 1.481 -3.320
H -0.500 -0.964 -3.588
O 3.268 -1.463 2.169
C -0.684 -0.679 3.340
C -1.444 -0.542 -3.926
C 0.306 -0.297 0.674
H -2.377 3.052 -2.327
C -1.959 1.016 0.439
C -0.936 0.231 1.067
C 4.546 -2.022 1.842
F 1.187 -1.975 3.773
H -2.229 -1.277 -3.761
O -1.850 0.414 -1.803
C 1.026 -1.036 1.610
N -2.923 1.300 1.293
H 1.755 1.363 -2.008
H 0.888 -0.811 -1.393
H -1.372 -0.343 -4.994
H -2.695 1.169 -3.524
Cl 1.442 2.529 0.036
H 4.450 -3.085 1.640
H 5.166 -1.849 2.713
H -1.030 -0.847 4.348
H 4.960 -1.527 0.968
C 0.861 -0.011 -0.667
SMILES: C=C(OCC)c1n[nH]c2cc(F)c(C(=O)OC)c(/C=C\Cl)c12

20
C7H9N3O
H 1.320 -0.762 4.658
N 0.064 -1.594 3.266
O -0.009 0.446 -0.897
H 2.108 1.058 3.078
H 1.305 1.584 -2.842
N -0.407 -1.536 2.030
H -0.092 1.846 -3.895
H -1.751 -2.215 0.135
C -0.526 -0.560 -0.159
H -1.557 0.682 -2.234
H -0.243 -0.379 -2.769
C -0.471 0.548 -2.235
C 0.032 -0.567 1.216
C 0.956 -0.682 3.644
C 0.227 1.729 -2.861
C -1.427 -1.465 -0.565
C 1.385 0.312 2.773
H -0.009 2.640 -2.316
N 0.923 0.381 1.536
H -1.832 -1.466 -1.563
SMILES: C=C(OCC)c1nccnn1